# Proton affinities (calculated, gas phase, 298.15 K, ±2 kJ/mol)

## NC(=O)c1c[nH]c2cc(S)ccc12

| ion formed | atom | proton affinity (kJ/mol) |
| --- | --- | --- |
| NC(=[OH+])c1c[nH]c2cc(S)ccc12 | O | 920 |
| NC(=O)c1c[nH]c2cc([SH2+])ccc12 | S | 818 |

## C=Cc1cnc(C2CC2)cn1

| ion formed | atom | proton affinity (kJ/mol) |
| --- | --- | --- |
| C=Cc1cnc(C2CC2)c[nH+]1 | N | 918 |
| C=Cc1c[nH+]c(C2CC2)cn1 | N | 914 |

## CC(CCN)OC(=O)CBr

| ion formed | atom | proton affinity (kJ/mol) |
| --- | --- | --- |
| CC(CC[NH3+])OC(=O)CBr | N | 957 |

## NC(C(=O)NCOc1ccccc1)C1CC1

| ion formed | atom | proton affinity (kJ/mol) |
| --- | --- | --- |
| [NH3+]C(C(=O)NCOc1ccccc1)C1CC1 | N | 944 |
| NC(C(=[OH+])NCOc1ccccc1)C1CC1 | O | 924 |